**Bond dissociation enthalpy by substituent (computed, isolated molecules, 298.15 K, machine-learned potential, ±2 kJ/mol)**

substituent      molecule                    product                              bond dissociation enthalpy (kJ/mol)
cyclopropyl      CN(C)COC(=O)NCC1CC1         CN(C)[CH]OC(=O)NCC1CC1 + [H]         409
nitro            CN(C)COC(=O)NC[N+](=O)[O-]  CN(C)[CH]OC(=O)NC[N+](=O)[O-] + [H]  407
methoxy          COCNC(=O)OCN(C)C            COCNC(=O)O[CH]N(C)C + [H]            402
isopropyl        CC(C)CNC(=O)OCN(C)C         CC(C)CNC(=O)O[CH]N(C)C + [H]         401
tert-butyl       CN(C)COC(=O)NCC(C)(C)C      CN(C)[CH]OC(=O)NCC(C)(C)C + [H]      405
mercapto         CN(C)COC(=O)NCS             CN(C)[CH]OC(=O)NCS + [H]             403
H                CNC(=O)OCN(C)C              CNC(=O)O[CH]N(C)C + [H]              405
carboxy          CN(C)COC(=O)NCC(=O)O        CN(C)[CH]OC(=O)NCC(=O)O + [H]        401
hydroxymethyl    CN(C)COC(=O)NCCO            CN(C)[CH]OC(=O)NCCO + [H]            406
fluoro           CN(C)COC(=O)NCF             CN(C)[CH]OC(=O)NCF + [H]             404
vinyl            C=CCNC(=O)OCN(C)C           C=CCNC(=O)O[CH]N(C)C + [H]           407
methoxycarbonyl  COC(=O)CNC(=O)OCN(C)C       COC(=O)CNC(=O)O[CH]N(C)C + [H]       408
formyl           CN(C)COC(=O)NCC=O           CN(C)[CH]OC(=O)NCC=O + [H]           402
methylthio       CSCNC(=O)OCN(C)C            CSCNC(=O)O[CH]N(C)C + [H]            406
aminomethyl      CN(C)COC(=O)NCCN            CN(C)[CH]OC(=O)NCCN + [H]            399
cyano            CN(C)COC(=O)NCC#N           CN(C)[CH]OC(=O)NCC#N + [H]           407
hydroxy          CN(C)COC(=O)NCO             CN(C)[CH]OC(=O)NCO + [H]             403
trifluoromethyl  CN(C)COC(=O)NCC(F)(F)F      CN(C)[CH]OC(=O)NCC(F)(F)F + [H]      407
bromo            CN(C)COC(=O)NCBr            CN(C)[CH]OC(=O)NCBr + [H]            404
ethyl            CCCNC(=O)OCN(C)C            CCCNC(=O)O[CH]N(C)C + [H]            405
acetamido        CC(=O)NCNC(=O)OCN(C)C       CC(=O)NCNC(=O)O[CH]N(C)C + [H]       402
acetyl           CC(=O)CNC(=O)OCN(C)C        CC(=O)CNC(=O)O[CH]N(C)C + [H]        402
methyl           CCNC(=O)OCN(C)C             CCNC(=O)O[CH]N(C)C + [H]             405
ethynyl          C#CCNC(=O)OCN(C)C           C#CCNC(=O)O[CH]N(C)C + [H]           406
acetoxy          CC(=O)OCNC(=O)OCN(C)C       CC(=O)OCNC(=O)O[CH]N(C)C + [H]       406
amino            CN(C)COC(=O)NCN             CN(C)[CH]OC(=O)NCN + [H]             407
methylsulfonyl   CN(C)COC(=O)NCS(C)(=O)=O    CN(C)[CH]OC(=O)NCS(C)(=O)=O + [H]    407
phenyl           CN(C)COC(=O)NCc1ccccc1      CN(C)[CH]OC(=O)NCc1ccccc1 + [H]      405
chloro           CN(C)COC(=O)NCCl            CN(C)[CH]OC(=O)NCCl + [H]            404
benzyl           CN(C)COC(=O)NCCc1ccccc1     CN(C)[CH]OC(=O)NCCc1ccccc1 + [H]     405
carbamoyl        CN(C)COC(=O)NCC(N)=O        CN(C)[CH]OC(=O)NCC(N)=O + [H]        409
dimethylamino    CN(C)CNC(=O)OCN(C)C         CN(C)[CH]OC(=O)NCN(C)C + [H]         403

substituent      molecule                             product                                      bond dissociation enthalpy (kJ/mol)
trifluoromethyl  FC(F)(F)c1ccc2cc(C(F)(F)F)oc2c1      FC(F)(F)c1ccc2[c]c(C(F)(F)F)oc2c1 + [H]      509
bromo            FC(F)(F)c1cc2ccc(Br)cc2o1            FC(F)(F)c1[c]c2ccc(Br)cc2o1 + [H]            508
methoxy          COc1ccc2cc(C(F)(F)F)oc2c1            COc1ccc2[c]c(C(F)(F)F)oc2c1 + [H]            507
cyano            N#Cc1ccc2cc(C(F)(F)F)oc2c1           N#Cc1ccc2[c]c(C(F)(F)F)oc2c1 + [H]           510
methoxycarbonyl  COC(=O)c1ccc2cc(C(F)(F)F)oc2c1       COC(=O)c1ccc2[c]c(C(F)(F)F)oc2c1 + [H]       508
vinyl            C=Cc1ccc2cc(C(F)(F)F)oc2c1           C=Cc1ccc2[c]c(C(F)(F)F)oc2c1 + [H]           507
isopropyl        CC(C)c1ccc2cc(C(F)(F)F)oc2c1         CC(C)c1ccc2[c]c(C(F)(F)F)oc2c1 + [H]         507
methyl           Cc1ccc2cc(C(F)(F)F)oc2c1             Cc1ccc2[c]c(C(F)(F)F)oc2c1 + [H]             507
carbamoyl        NC(=O)c1ccc2cc(C(F)(F)F)oc2c1        NC(=O)c1ccc2[c]c(C(F)(F)F)oc2c1 + [H]        508
acetyl           CC(=O)c1ccc2cc(C(F)(F)F)oc2c1        CC(=O)c1ccc2[c]c(C(F)(F)F)oc2c1 + [H]        508
methylsulfonyl   CS(=O)(=O)c1ccc2cc(C(F)(F)F)oc2c1    CS(=O)(=O)c1ccc2[c]c(C(F)(F)F)oc2c1 + [H]    509
methylthio       CSc1ccc2cc(C(F)(F)F)oc2c1            CSc1ccc2[c]c(C(F)(F)F)oc2c1 + [H]            507
cyclopropyl      FC(F)(F)c1cc2ccc(C3CC3)cc2o1         FC(F)(F)c1[c]c2ccc(C3CC3)cc2o1 + [H]         507
ethynyl          C#Cc1ccc2cc(C(F)(F)F)oc2c1           C#Cc1ccc2[c]c(C(F)(F)F)oc2c1 + [H]           508
H                FC(F)(F)c1cc2ccccc2o1                FC(F)(F)c1[c]c2ccccc2o1 + [H]                507
tert-butyl       CC(C)(C)c1ccc2cc(C(F)(F)F)oc2c1      CC(C)(C)c1ccc2[c]c(C(F)(F)F)oc2c1 + [H]      507
formyl           O=Cc1ccc2cc(C(F)(F)F)oc2c1           O=Cc1ccc2[c]c(C(F)(F)F)oc2c1 + [H]           509
hydroxymethyl    OCc1ccc2cc(C(F)(F)F)oc2c1            OCc1ccc2[c]c(C(F)(F)F)oc2c1 + [H]            507
mercapto         FC(F)(F)c1cc2ccc(S)cc2o1             FC(F)(F)c1[c]c2ccc(S)cc2o1 + [H]             508
acetoxy          CC(=O)Oc1ccc2cc(C(F)(F)F)oc2c1       CC(=O)Oc1ccc2[c]c(C(F)(F)F)oc2c1 + [H]       508
ethyl            CCc1ccc2cc(C(F)(F)F)oc2c1            CCc1ccc2[c]c(C(F)(F)F)oc2c1 + [H]            507
acetamido        CC(=O)Nc1ccc2cc(C(F)(F)F)oc2c1       CC(=O)Nc1ccc2[c]c(C(F)(F)F)oc2c1 + [H]       507
chloro           FC(F)(F)c1cc2ccc(Cl)cc2o1            FC(F)(F)c1[c]c2ccc(Cl)cc2o1 + [H]            508
amino            Nc1ccc2cc(C(F)(F)F)oc2c1             Nc1ccc2[c]c(C(F)(F)F)oc2c1 + [H]             506
fluoro           Fc1ccc2cc(C(F)(F)F)oc2c1             Fc1ccc2[c]c(C(F)(F)F)oc2c1 + [H]             508
hydroxy          Oc1ccc2cc(C(F)(F)F)oc2c1             Oc1ccc2[c]c(C(F)(F)F)oc2c1 + [H]             507
aminomethyl      NCc1ccc2cc(C(F)(F)F)oc2c1            NCc1ccc2[c]c(C(F)(F)F)oc2c1 + [H]            507
carboxy          O=C(O)c1ccc2cc(C(F)(F)F)oc2c1        O=C(O)c1ccc2[c]c(C(F)(F)F)oc2c1 + [H]        508
dimethylamino    CN(C)c1ccc2cc(C(F)(F)F)oc2c1         CN(C)c1ccc2[c]c(C(F)(F)F)oc2c1 + [H]         506
nitro            O=[N+]([O-])c1ccc2cc(C(F)(F)F)oc2c1  O=[N+]([O-])c1ccc2[c]c(C(F)(F)F)oc2c1 + [H]  510

substituent                molecule                product                         bond dissociation enthalpy (kJ/mol)
4-(trifluoromethyl)phenyl  FCBCc1ccc(C(F)(F)F)cc1  FC[B]Cc1ccc(C(F)(F)F)cc1 + [H]  439
cyclobutyl                 FCBCC1CCC1              FC[B]CC1CCC1 + [H]              436
trifluoromethoxy           FCBCOC(F)(F)F           FC[B]COC(F)(F)F + [H]           442
ethynyl                    C#CCBCF                 C#CC[B]CF + [H]                 441
H                          CBCF                    C[B]CF + [H]                    436
benzyl                     FCBCCc1ccccc1           FC[B]CCc1ccccc1 + [H]           435